Computed positions (Å), a molecule relaxed and distorted. Atoms in the order of the SMILES, hydrogens last

O=C(O)N(Br)CF

Relaxed:
atom	x (Å)	y (Å)	z (Å)
O1	1.499	-0.744	-0.682
C2	0.393	-0.328	-0.915
O3	-0.108	-0.149	-2.142
N4	-0.526	-0.037	0.077
Br5	-2.078	0.892	-0.321
C6	-0.061	0.097	1.417
F7	0.430	1.365	1.653
H8	0.592	-0.417	-2.747
H9	-0.887	-0.067	2.100
H10	0.748	-0.612	1.559

3.967 eV higher:
atom	x (Å)	y (Å)	z (Å)
O1	1.604	-0.681	-0.800
C2	0.235	-0.147	-0.938
O3	-0.106	-0.138	-2.138
N4	-0.499	0.032	-0.056
Br5	-1.984	0.985	-0.300
C6	-0.008	0.026	1.349
F7	0.401	1.472	1.720
H8	0.638	-0.401	-2.762
H9	-0.839	0.027	2.204
H10	0.788	-0.590	1.504